Distorted molecules: calculated positions (pm), displacements from the relaxed shape (pm), forces (nN, ±0.014) and work on the way back, half of force times distance (zJ); atoms in the order of the SMILES, hydrogens last

C#CC/C=N/Cc1ccc(C#N)cc1

atom x y z dx dy dz Fx Fy Fz work
C1 -124.9 -404.4 -397.0 0.0 0.0 0.0 0.164 -0.462 -0.438 0
C2 -130.5 -351.5 -289.0 0.0 0.0 0.0 -0.681 -0.347 -4.281 0
C3 -150.4 -265.8 -182.6 -14.5 17.9 -23.2 5.940 -7.020 10.349 226
C4 -69.0 -149.2 -165.0 0.0 0.0 0.0 -0.187 4.332 -2.672 0
N5 19.2 -116.7 -80.4 0.0 0.0 0.0 -0.485 -1.176 0.246 0
C6 77.2 15.8 -93.6 0.0 0.0 0.0 -0.078 0.070 -0.169 0
C7 66.8 93.4 35.3 0.0 0.0 0.0 -0.018 -0.049 0.044 0
C8 46.6 231.2 32.2 0.0 0.0 0.0 0.004 0.017 -0.048 0
C9 41.0 305.0 149.6 0.0 0.0 0.0 -0.002 0.009 -0.021 0
C10 55.1 240.2 272.2 0.0 0.0 0.0 0.022 -0.013 -0.007 0
C11 49.4 315.6 394.0 0.0 0.0 0.0 -0.005 0.020 0.037 0
N12 44.9 376.8 492.3 0.0 0.0 0.0 -0.003 -0.009 -0.008 0
C13 74.7 102.0 276.5 0.0 0.0 0.0 -0.010 -0.037 0.059 0
C14 80.5 29.4 158.5 0.0 0.0 0.0 0.009 0.023 -0.017 0
H15 -120.4 -452.4 -491.5 0.0 0.0 0.0 0.140 -0.215 0.084 0
H16 -87.6 -343.5 -82.4 0.0 0.0 0.0 -2.462 2.727 -3.469 0
H17 -240.5 -270.1 -130.9 0.0 0.0 0.0 -3.258 0.835 0.327 0
H18 -100.8 -81.9 -245.4 0.0 0.0 0.0 0.872 1.440 -0.088 0
H19 182.8 2.6 -118.0 0.0 0.0 0.0 0.027 -0.047 0.015 0
H20 31.4 73.3 -175.0 0.0 0.0 0.0 0.020 -0.077 0.071 0
H21 34.9 281.6 -62.9 0.0 0.0 0.0 0.001 -0.012 0.013 0
H22 25.4 411.8 146.9 0.0 0.0 0.0 -0.005 -0.007 -0.003 0
H23 85.2 52.5 372.0 0.0 0.0 0.0 -0.002 0.021 -0.040 0
H24 94.7 -77.6 161.0 0.0 0.0 0.0 -0.001 -0.022 0.014 0

Sum of the work: 226 zJ. Energy above the relaxed shape: 297 zJ

O=[N+]([O-])OCB(O)O

atom x y z dx dy dz Fx Fy Fz work
O1 184.5 -201.5 5.9 2.3 7.5 -6.7 -13.474 -49.246 2.700 209
N2 214.2 -107.3 2.5 -0.6 -13.2 3.8 17.096 51.989 -4.600 357
O3 322.2 -42.6 -13.9 -1.7 3.1 -1.8 -1.030 -3.410 1.271 6
O4 112.8 -3.6 -4.3 0.8 -5.7 2.1 -2.487 -0.874 -0.012 -1
C5 -20.4 -66.6 1.0 -0.1 -13.4 -5.8 2.620 13.120 10.384 118
B6 -110.6 71.2 -5.5 10.0 1.9 -4.3 -5.471 0.312 0.620 28
O7 -80.2 205.8 -16.3 -0.7 8.1 -0.5 0.972 -3.034 -0.053 13
O8 -250.2 50.9 8.8 2.4 10.8 1.3 8.269 -8.578 0.675 36
H9 -29.6 -107.2 102.0 -0.3 -1.2 0.3 -0.607 -0.508 -0.516 0
H10 -36.1 -126.7 -69.1 2.6 -1.5 3.8 -1.972 -8.266 -9.349 14
H11 14.3 211.9 -26.1 -1.7 6.2 -5.4 1.076 0.763 -0.106 -2
H12 -302.0 120.7 -1.7 5.9 2.4 -3.5 -4.992 7.732 -1.015 4

Sum of the work: 781 zJ. Energy above the relaxed shape: 644 zJ

C[Si](C)(C)/C=C/C=C\C1CC1

atom x y z dx dy dz Fx Fy Fz work
C1 -116.7 351.9 61.3 -1.1 -5.5 -1.8 5.558 -0.807 3.348 4
Si2 -77.3 218.3 -52.5 4.0 4.5 -1.0 -1.541 -4.041 -0.308 12
C3 -177.1 240.5 -210.5 4.1 5.2 -2.5 0.329 -1.208 -0.508 2
C4 99.6 207.0 -93.0 -1.2 -0.1 -0.3 2.737 -0.461 -3.293 1
C5 -127.4 50.4 34.7 3.9 -4.5 3.5 -4.638 2.808 -0.175 16
C6 -51.1 -49.0 73.6 -4.4 -2.5 15.9 8.342 0.693 -4.664 56
C7 -82.4 -176.5 122.2 4.5 -5.8 0.4 -13.441 7.533 1.573 52
C8 -15.5 -275.2 154.6 -9.8 -1.0 5.5 11.342 -4.181 -2.571 61
C9 128.8 -285.5 115.0 -10.6 -3.8 -2.2 3.954 4.396 4.600 34
C10 188.3 -391.9 41.2 -1.8 5.8 5.4 2.689 -7.191 -2.642 30
C11 184.3 -265.5 -31.0 -4.8 -6.2 -8.1 6.896 3.776 4.951 48
H12 -215.3 356.8 83.7 5.9 -4.6 -6.5 -4.832 -0.034 1.459 19
H13 -90.8 443.5 19.1 -0.7 -8.8 3.4 0.803 2.801 -1.374 15
H14 -53.4 345.4 157.8 4.5 -3.6 2.7 -1.806 -0.091 -2.196 7
H15 -282.9 239.3 -189.1 5.2 2.5 -2.8 -0.699 0.479 0.374 2
H16 -152.3 334.4 -261.9 3.8 5.4 -3.9 -0.073 -0.537 0.104 2
H17 -166.3 153.7 -279.6 -3.8 -0.1 -1.6 0.525 1.085 0.526 1
H18 132.5 303.0 -144.6 0.8 3.9 -1.8 -0.443 -1.873 0.834 5
H19 162.8 193.7 -6.3 1.0 -2.5 -3.3 0.242 0.106 0.560 1
H20 126.5 117.9 -163.4 3.1 -6.0 -3.9 -1.047 2.554 1.722 13
H21 -236.8 33.3 61.3 -1.4 -7.1 0.9 1.591 0.767 -0.623 4
H22 58.4 -40.0 34.7 0.4 -2.7 3.3 -2.481 -0.165 1.755 -3
H23 -193.9 -176.7 154.7 -2.4 1.6 4.9 2.459 -0.392 -0.804 5
H24 -43.4 -359.0 198.1 4.6 1.0 -2.1 -3.399 -5.566 3.297 14
H25 199.8 -249.6 203.3 -5.7 -0.8 6.9 -2.265 -0.574 -3.240 4
H26 117.7 -463.1 0.1 1.4 4.3 1.1 -0.003 -0.554 0.162 1
H27 291.7 -444.5 57.2 6.6 -3.3 -5.5 -3.403 2.149 0.347 16
H28 115.0 -241.0 -100.3 0.1 -2.8 -1.8 -3.172 0.564 -3.479 -2
H29 288.3 -206.8 -39.0 4.8 2.1 -3.0 -4.218 -2.037 0.264 13

Sum of the work: 433 zJ. Energy above the relaxed shape: 437 zJ